## Computed electron affinities of radicals (isolated molecules, 298.15 K, machine-learned potential, ±0.019 eV)

radical: anion; electron affinity (eV)
[NH]C=CC1CCC1: [NH-]C=CC1CCC1; 1.195
[NH]C=CF: [NH-]C=CF; 1.234
[NH]C=CCl: [NH-]C=CCl; 1.563
[NH]C=Cc1cccs1: [NH-]C=Cc1cccs1; 1.594
[C]#CC=CN(C)CC#C: [C-]#CC=CN(C)CC#C; 2.531
[C]#CCN(C)C=C: [C-]#CCN(C)C=C; 3.109
[C]#CCN(C)C=CC#C: [C-]#CCN(C)C=CC#C; 3.382